# Computed effects of one substituent (gas phase, 298.15 K, ±0.6 kcal/mol)

## Bond dissociation enthalpy

| substituent | molecule | product | bond dissociation enthalpy (kcal/mol) |
| --- | --- | --- | --- |
| H | C#CCC (ethylacetylene) | C#C[CH]C + [H] | 88.7 |
| mercapto | C#CCCS | C#C[CH]CS + [H] | 88.8 |
| allyl | C#CCCCC=C | C#C[CH]CCC=C + [H] | 89.7 |
| nitro | C#CCC[N+](=O)[O-] | C#C[CH]C[N+](=O)[O-] + [H] | 89.9 |
| methoxy | C#CCCOC | C#C[CH]COC + [H] | 90.4 |
| dimethoxyphosphoryloxy | C#CCCOP(=O)(OC)OC | C#C[CH]COP(=O)(OC)OC + [H] | 90.5 |
| methylperoxy | C#CCCOOC | C#C[CH]COOC + [H] | 90.6 |
| hydroperoxy | C#CCCOO | C#C[CH]COO + [H] | 90.6 |

| substituent | molecule | product | bond dissociation enthalpy (kcal/mol) |
| --- | --- | --- | --- |
| chloro | CN(C)COC(=O)c1cccc(Cl)c1 | CN(C)CO[C]=O + Clc1c[c]ccc1 | 105.6 |
| cyano | CN(C)COC(=O)c1cccc(C#N)c1 | CN(C)CO[C]=O + N#Cc1c[c]ccc1 | 105.7 |
| H | CN(C)COC(=O)c1ccccc1 | CN(C)CO[C]=O + [c]1ccccc1 | 105.8 |
| hydroxy | CN(C)COC(=O)c1cccc(O)c1 | CN(C)CO[C]=O + Oc1c[c]ccc1 | 105.8 |
| formyl | CN(C)COC(=O)c1cccc(C=O)c1 | CN(C)CO[C]=O + O=Cc1c[c]ccc1 | 105.8 |
| methoxycarbonyl | COC(=O)c1cccc(C(=O)OCN(C)C)c1 | COC(=O)c1c[c]ccc1 + CN(C)CO[C]=O | 106.0 |
| trifluoromethyl | CN(C)COC(=O)c1cccc(C(F)(F)F)c1 | CN(C)CO[C]=O + FC(F)(F)c1c[c]ccc1 | 106.0 |
| methylsulfonyl | CN(C)COC(=O)c1cccc(S(C)(=O)=O)c1 | CN(C)CO[C]=O + CS(=O)(=O)c1c[c]ccc1 | 106.0 |

## Loss of hydrogen from the alcohol

| substituent | molecule | product | reaction enthalpy (kcal/mol) |
| --- | --- | --- | --- |
| amino | NC(O)C(=O)OCC=O | NC(=O)C(=O)OCC=O + [H][H] | 4.8 |
| methoxy | COC(O)C(=O)OCC=O | COC(=O)C(=O)OCC=O + [H][H] | 9.0 |
| acetamido | CC(=O)NC(O)C(=O)OCC=O | CC(=O)NC(=O)C(=O)OCC=O + [H][H] | 12.1 |
| ethynyl | C#CC(O)C(=O)OCC=O | C#CC(=O)C(=O)OCC=O + [H][H] | 22.8 |
| H | O=CCOC(=O)CO | O=CCOC(=O)C=O + [H][H] | 26.3 |
| acetyl | CC(=O)C(O)C(=O)OCC=O | CC(=O)C(=O)C(=O)OCC=O + [H][H] | 28.9 |
| formyl | O=CCOC(=O)C(O)C=O | O=CCOC(=O)C(=O)C=O + [H][H] | 29.2 |
| methoxycarbonyl | COC(=O)C(O)C(=O)OCC=O | COC(=O)C(=O)C(=O)OCC=O + [H][H] | 29.6 |